Calculated bonds broken and formed (gas phase, 298.15 K, bond dissociation enthalpies in kcal/mol, ±0.5 kcal/mol):

N#CCC=C=CS + hydrogen chloride (Cl) → N#CCC=C=CCl + hydrogen sulfide (S): ΔH 5.6 kcal/mol
  broken: C-S in N#CCC=C=CS 64.3, Cl-H in hydrogen chloride (Cl) 103.0
  formed: C-Cl in N#CCC=C=CCl 70.8, S-H in hydrogen sulfide (S) 90.9